Calculated enthalpies of homolysis (gas phase, 298.15 K, some bonds left out, ±0.5 kcal/mol):

C=CC(C#CC)NC=Cc1ccco1:

| bond | radicals formed | enthalpy of homolysis (kcal/mol) |
| --- | --- | --- |
| C-N | C=C[CH]C#CC + [NH]C=Cc1ccco1 | 42.1 |
| C-H | C=C[C](C#CC)NC=Cc1ccco1 + [H] | 68.1 |
| C-C | [CH]=C + CC#C[CH]NC=Cc1ccco1 | 79.6 |
| N-H | C=CC(C#CC)[N]C=Cc1ccco1 + [H] | 80.4 |
| C-H | [CH2]C#CC(C=C)NC=Cc1ccco1 + [H] | 91.1 |
| C-C | C=C[CH]NC=Cc1ccco1 + [C]#CC | 98.4 |
| C-N | C=CC([NH])C#CC + [CH]=Cc1ccco1 | 103.9 |
| C-H | C=CC(C#CC)NC=[C]c1ccco1 + [H] | 105.6 |
| C-H | C=CC(C#CC)N[C]=Cc1ccco1 + [H] | 108.3 |
| C-H | C=[C]C(C#CC)NC=Cc1ccco1 + [H] | 109.5 |
| C-H | [CH]=CC(C#CC)NC=Cc1ccco1 + [H] | 112.3 |
| C-H | C=CC(C#CC)NC=Cc1c[c]co1 + [H] | 119.7 |
| C-H | C=CC(C#CC)NC=Cc1cc[c]o1 + [H] | 119.9 |
| C-H | C=CC(C#CC)NC=Cc1[c]cco1 + [H] | 120.2 |
| C-C | [C]#CC(C=C)NC=Cc1ccco1 + [CH3] | 124.4 |
| C-C | [CH]=CNC(C#CC)C=C + [c]1ccco1 | 130.4 |

C=CC(C#N)NC=CC(C)C:

| bond | radicals formed | enthalpy of homolysis (kcal/mol) |
| --- | --- | --- |
| C-N | C=C[CH]C#N + CC(C)C=C[NH] | 49.2 |
| C-H | C=C[C](C#N)NC=CC(C)C + [H] | 72.8 |
| C-C | C=CC(C#N)NC=C[CH]C + [CH3] | 73.6 |
| C-C | [CH]=C + CC(C)C=CN[CH]C#N | 82.5 |
| C-H | C=CC(C#N)NC=C[C](C)C + [H] | 82.6 |
| N-H | C=CC(C#N)[N]C=CC(C)C + [H] | 85.4 |
| C-C | C=C[CH]NC=CC(C)C + [C]#N | 95.5 |
| C-C | [CH]=CNC(C#N)C=C + C[CH]C | 101.2 |
| C-N | C=CC([NH])C#N + [CH]=CC(C)C | 101.3 |
| C-H | [CH2]C(C)C=CNC(C#N)C=C + [H] | 103.2 |
| C-H | C=CC(C#N)N[C]=CC(C)C + [H] | 108.4 |
| C-H | C=CC(C#N)NC=[C]C(C)C + [H] | 110.7 |
| C-H | C=[C]C(C#N)NC=CC(C)C + [H] | 110.9 |
| C-H | [CH]=CC(C#N)NC=CC(C)C + [H] | 112.3 |

C=CC(C#N)NC=Cc1ccc([N+](=O)[O-])cc1:

| bond | radicals formed | enthalpy of homolysis (kcal/mol) |
| --- | --- | --- |
| C-N | C=C[CH]C#N + [NH]C=Cc1ccc([N+](=O)[O-])cc1 | 46.0 |
| C-H | C=C[C](C#N)NC=Cc1ccc([N+](=O)[O-])cc1 + [H] | 74.7 |
| C-C | [CH]=C + N#C[CH]NC=Cc1ccc([N+](=O)[O-])cc1 | 83.1 |
| N-H | C=CC(C#N)[N]C=Cc1ccc([N+](=O)[O-])cc1 + [H] | 83.1 |
| C-C | C=C[CH]NC=Cc1ccc([N+](=O)[O-])cc1 + [C]#N | 95.0 |
| C-N | C=CC([NH])C#N + [CH]=Cc1ccc([N+](=O)[O-])cc1 | 102.6 |
| C-H | C=CC(C#N)NC=[C]c1ccc([N+](=O)[O-])cc1 + [H] | 104.1 |
| C-H | C=CC(C#N)N[C]=Cc1ccc([N+](=O)[O-])cc1 + [H] | 106.9 |
| C-H | C=[C]C(C#N)NC=Cc1ccc([N+](=O)[O-])cc1 + [H] | 111.1 |
| C-H | C=CC(C#N)NC=Cc1[c]cc([N+](=O)[O-])cc1 + [H] | 111.5 |
| C-H | [CH]=CC(C#N)NC=Cc1ccc([N+](=O)[O-])cc1 + [H] | 112.5 |
| C-H | C=CC(C#N)NC=Cc1c[c]c([N+](=O)[O-])cc1 + [H] | 115.3 |
| C-C | [CH]=CNC(C#N)C=C + O=[N+]([O-])c1cc[c]cc1 | 120.3 |

C=CC(C=C)NC=CSC:

| bond | radicals formed | enthalpy of homolysis (kcal/mol) |
| --- | --- | --- |
| C-N | C=C[CH]C=C + CSC=C[NH] | 42.7 |
| C-S | C=CC(C=C)NC=C[S] + [CH3] | 56.5 |
| C-H | C=C[C](C=C)NC=CSC + [H] | 72.5 |
| C-C | [CH]=C + C=C[CH]NC=CSC | 79.8 |
| N-H | C=CC(C=C)[N]C=CSC + [H] | 83.4 |
| C-S | [CH]=CNC(C=C)C=C + C[S] | 88.3 |
| C-H | [CH2]SC=CNC(C=C)C=C + [H] | 94.1 |
| C-N | C=CC([NH])C=C + [CH]=CSC | 102.7 |
| C-H | C=CC(C=C)NC=[C]SC + [H] | 105.4 |
| C-H | C=[C]C(C=C)NC=CSC + [H] | 109.3 |
| C-H | C=CC(C=C)N[C]=CSC + [H] | 109.3 |
| C-H | [CH]=CC(C=C)NC=CSC + [H] | 111.6 |

C=CC(C=C)NC=Cc1ccc(N)cc1:

| bond | radicals formed | enthalpy of homolysis (kcal/mol) |
| --- | --- | --- |
| C-N | C=C[CH]C=C + [NH]C=Cc1ccc(N)cc1 | 39.7 |
| C-H | C=C[C](C=C)NC=Cc1ccc(N)cc1 + [H] | 70.3 |
| C-C | [CH]=C + C=C[CH]NC=Cc1ccc(N)cc1 | 76.9 |
| N-H | C=CC(C=C)[N]C=Cc1ccc(N)cc1 + [H] | 78.4 |
| N-H | C=CC(C=C)NC=Cc1ccc([NH])cc1 + [H] | 86.5 |
| C-N | C=CC([NH])C=C + [CH]=Cc1ccc(N)cc1 | 100.1 |
| C-N | C=CC(C=C)NC=Cc1cc[c]cc1 + [NH2] | 103.9 |
| C-H | C=CC(C=C)N[C]=Cc1ccc(N)cc1 + [H] | 105.4 |
| C-H | C=CC(C=C)NC=[C]c1ccc(N)cc1 + [H] | 106.1 |
| C-H | C=[C]C(C=C)NC=Cc1ccc(N)cc1 + [H] | 109.3 |
| C-H | C=CC(C=C)NC=Cc1[c]cc(N)cc1 + [H] | 109.4 |
| C-H | [CH]=CC(C=C)NC=Cc1ccc(N)cc1 + [H] | 111.3 |
| C-H | C=CC(C=C)NC=Cc1c[c]c(N)cc1 + [H] | 112.8 |
| C-C | [CH]=CNC(C=C)C=C + Nc1cc[c]cc1 | 118.7 |

C=CC(C=O)NC=CO:

| bond | radicals formed | enthalpy of homolysis (kcal/mol) |
| --- | --- | --- |
| C-N | C=C[CH]C=O + [NH]C=CO | 41.3 |
| C-C | C=C[CH]NC=CO + [CH]=O | 60.9 |
| C-H | C=C[C](C=O)NC=CO + [H] | 70.3 |
| O-H | C=CC(C=O)NC=C[O] + [H] | 70.4 |
| C-C | [CH]=C + O=C[CH]NC=CO | 75.8 |
| N-H | C=CC(C=O)[N]C=CO + [H] | 78.0 |
| C-H | C=CC([C]=O)NC=CO + [H] | 91.1 |
| C-N | C=CC([NH])C=O + [CH]=CO | 100.3 |
| C-H | C=CC(C=O)N[C]=CO + [H] | 106.7 |
| C-O | [CH]=CNC(C=C)C=O + [OH] | 109.1 |
| C-H | C=[C]C(C=O)NC=CO + [H] | 110.0 |
| C-H | [CH]=CC(C=O)NC=CO + [H] | 111.5 |
| C-H | C=CC(C=O)NC=[C]O + [H] | 111.6 |

C=CC(CC#N)NC=CCC(=O)O:

| bond | radicals formed | enthalpy of homolysis (kcal/mol) |
| --- | --- | --- |
| C-N | C=C[CH]CC#N + [NH]C=CCC(=O)O | 59.8 |
| C-C | C=C[CH]NC=CCC(=O)O + [CH2]C#N | 62.4 |
| C-H | C=CC(CC#N)NC=C[CH]C(=O)O + [H] | 75.0 |
| C-C | [CH2]C=CNC(C=C)CC#N + O=[C]O | 77.6 |
| C-H | C=C[C](CC#N)NC=CCC(=O)O + [H] | 81.7 |
| N-H | C=CC(CC#N)[N]C=CCC(=O)O + [H] | 84.6 |
| C-C | [CH]=C + N#CC[CH]NC=CCC(=O)O | 92.6 |
| C-H | C=CC([CH]C#N)NC=CCC(=O)O + [H] | 93.4 |
| C-C | [CH]=CNC(C=C)CC#N + [CH2]C(=O)O | 98.5 |
| C-N | C=CC([NH])CC#N + [CH]=CCC(=O)O | 101.6 |
| C-H | C=CC(CC#N)N[C]=CCC(=O)O + [H] | 106.2 |
| C-O | C=CC(CC#N)NC=CC[C]=O + [OH] | 109.9 |
| C-H | C=[C]C(CC#N)NC=CCC(=O)O + [H] | 110.2 |
| C-H | C=CC(CC#N)NC=[C]CC(=O)O + [H] | 111.0 |
| C-H | [CH]=CC(CC#N)NC=CCC(=O)O + [H] | 111.8 |
| C-C | [CH2]C(C=C)NC=CCC(=O)O + [C]#N | 121.2 |

C=CC(CC#N)NC=CCO:

| bond | radicals formed | enthalpy of homolysis (kcal/mol) |
| --- | --- | --- |
| C-N | C=C[CH]CC#N + [NH]C=CCO | 58.0 |
| C-C | C=C[CH]NC=CCO + [CH2]C#N | 61.6 |
| C-O | [CH2]C=CNC(C=C)CC#N + [OH] | 78.0 |
| C-H | C=CC(CC#N)NC=C[CH]O + [H] | 78.9 |
| C-H | C=C[C](CC#N)NC=CCO + [H] | 78.9 |
| N-H | C=CC(CC#N)[N]C=CCO + [H] | 85.3 |
| C-C | [CH]=C + N#CC[CH]NC=CCO | 92.1 |
| C-H | C=CC([CH]C#N)NC=CCO + [H] | 93.5 |
| C-C | [CH]=CNC(C=C)CC#N + [CH2]O | 98.2 |
| C-N | C=CC([NH])CC#N + [CH]=CCO | 100.3 |
| O-H | C=CC(CC#N)NC=CC[O] + [H] | 104.5 |
| C-H | C=CC(CC#N)N[C]=CCO + [H] | 107.5 |
| C-H | C=[C]C(CC#N)NC=CCO + [H] | 109.3 |
| C-H | C=CC(CC#N)NC=[C]CO + [H] | 110.4 |
| C-H | [CH]=CC(CC#N)NC=CCO + [H] | 111.8 |
| C-C | [CH2]C(C=C)NC=CCO + [C]#N | 121.2 |